Conformers, computed (isolated molecules, atoms numbered as in the SMILES, hydrogens last, ±0.1 kcal/mol):

COCC/C=C\F:

{"conformer": "1", "shape": "C1-O2-C3-C4 178°; O2-C3-C4-C5 -62°; C3-C4-C5-C6 -121°", "relative_energy_kcal_per_mol": 0.00}
{"conformer": "2", "shape": "C1-O2-C3-C4 -179°; O2-C3-C4-C5 -176°; C3-C4-C5-C6 -113°", "relative_energy_kcal_per_mol": 0.59}
{"conformer": "3", "shape": "C1-O2-C3-C4 67°; O2-C3-C4-C5 55°; C3-C4-C5-C6 -119°", "relative_energy_kcal_per_mol": 1.29}
{"conformer": "4", "shape": "C1-O2-C3-C4 -76°; O2-C3-C4-C5 -58°; C3-C4-C5-C6 -127°", "relative_energy_kcal_per_mol": 1.37}

COCC/C=C/Oc1ccccc1:

{"conformer": "1", "shape": "C1-O2-C3-C4 -177°; O2-C3-C4-C5 67°; C3-C4-C5-C6 -111°; C5-C6-O7-C8 -139°; C6-O7-C8-C9 -158°", "relative_energy_kcal_per_mol": 0.00}
{"conformer": "2", "shape": "C1-O2-C3-C4 177°; O2-C3-C4-C5 -63°; C3-C4-C5-C6 -117°; C5-C6-O7-C8 148°; C6-O7-C8-C9 157°", "relative_energy_kcal_per_mol": 0.01}
{"conformer": "3", "shape": "C1-O2-C3-C4 -179°; O2-C3-C4-C5 -177°; C3-C4-C5-C6 -112°; C5-C6-O7-C8 151°; C6-O7-C8-C9 -26°", "relative_energy_kcal_per_mol": 0.04}
{"conformer": "4", "shape": "C1-O2-C3-C4 179°; O2-C3-C4-C5 -177°; C3-C4-C5-C6 -121°; C5-C6-O7-C8 -150°; C6-O7-C8-C9 -157°", "relative_energy_kcal_per_mol": 0.07}
{"conformer": "5", "shape": "C1-O2-C3-C4 -178°; O2-C3-C4-C5 -66°; C3-C4-C5-C6 3°; C5-C6-O7-C8 -143°; C6-O7-C8-C9 -160°", "relative_energy_kcal_per_mol": 0.38}

COCC/C=C\S(C)(=O)=O:

{"conformer": "1", "shape": "C1-O2-C3-C4 -180°; O2-C3-C4-C5 66°; C3-C4-C5-C6 -117°; C5-C6-S7-C8 81°", "relative_energy_kcal_per_mol": 0.00}
{"conformer": "2", "shape": "C1-O2-C3-C4 178°; O2-C3-C4-C5 -59°; C3-C4-C5-C6 -108°; C5-C6-S7-C8 -84°", "relative_energy_kcal_per_mol": 0.69}
{"conformer": "3", "shape": "C1-O2-C3-C4 -179°; O2-C3-C4-C5 60°; C3-C4-C5-C6 121°; C5-C6-S7-C8 -82°", "relative_energy_kcal_per_mol": 1.40}

COCC/C=C\c1ccc(OC)cc1:

{"conformer": "1", "shape": "C1-O2-C3-C4 -180°; O2-C3-C4-C5 67°; C3-C4-C5-C6 -116°; C5-C6-C7-C8 43°; C9-C10-O11-C12 1°", "relative_energy_kcal_per_mol": 0.00}
{"conformer": "2", "shape": "C1-O2-C3-C4 -177°; O2-C3-C4-C5 64°; C3-C4-C5-C6 135°; C5-C6-C7-C8 -142°; C9-C10-O11-C12 -179°", "relative_energy_kcal_per_mol": 0.36}
{"conformer": "3", "shape": "C1-O2-C3-C4 178°; O2-C3-C4-C5 -178°; C3-C4-C5-C6 -107°; C5-C6-C7-C8 -145°; C9-C10-O11-C12 0°", "relative_energy_kcal_per_mol": 0.47}
{"conformer": "4", "shape": "C1-O2-C3-C4 179°; O2-C3-C4-C5 178°; C3-C4-C5-C6 137°; C5-C6-C7-C8 -144°; C9-C10-O11-C12 -179°", "relative_energy_kcal_per_mol": 0.58}
{"conformer": "5", "shape": "C1-O2-C3-C4 -178°; O2-C3-C4-C5 63°; C3-C4-C5-C6 114°; C5-C6-C7-C8 -43°; C9-C10-O11-C12 -178°", "relative_energy_kcal_per_mol": 0.66}

COCC/C=C/c1ccncc1:

{"conformer": "1", "shape": "C1-O2-C3-C4 180°; O2-C3-C4-C5 61°; C3-C4-C5-C6 122°; C5-C6-C7-C8 -4°", "relative_energy_kcal_per_mol": 0.00}
{"conformer": "2", "shape": "C1-O2-C3-C4 179°; O2-C3-C4-C5 61°; C3-C4-C5-C6 122°; C5-C6-C7-C8 -168°", "relative_energy_kcal_per_mol": 0.02}
{"conformer": "3", "shape": "C1-O2-C3-C4 -179°; O2-C3-C4-C5 -175°; C3-C4-C5-C6 -116°; C5-C6-C7-C8 13°", "relative_energy_kcal_per_mol": 0.47}
{"conformer": "4", "shape": "C1-O2-C3-C4 178°; O2-C3-C4-C5 176°; C3-C4-C5-C6 116°; C5-C6-C7-C8 9°", "relative_energy_kcal_per_mol": 0.48}
{"conformer": "5", "shape": "C1-O2-C3-C4 -179°; O2-C3-C4-C5 65°; C3-C4-C5-C6 -119°; C5-C6-C7-C8 18°", "relative_energy_kcal_per_mol": 0.70}

COO/C=C/CC(F)(F)F:

{"conformer": "1", "shape": "C1-O2-O3-C4 -103°; O2-O3-C4-C5 -1°; C4-C5-C6-C7 -112°; C5-C6-C7-F8 63°", "relative_energy_kcal_per_mol": 0.00}
{"conformer": "2", "shape": "C1-O2-O3-C4 121°; O2-O3-C4-C5 -1°; C4-C5-C6-C7 -114°; C5-C6-C7-F8 63°", "relative_energy_kcal_per_mol": 0.48}
{"conformer": "3", "shape": "C1-O2-O3-C4 100°; O2-O3-C4-C5 -148°; C4-C5-C6-C7 111°; C5-C6-C7-F8 178°", "relative_energy_kcal_per_mol": 1.64}
{"conformer": "4", "shape": "C1-O2-O3-C4 120°; O2-O3-C4-C5 -179°; C4-C5-C6-C7 -114°; C5-C6-C7-F8 -58°", "relative_energy_kcal_per_mol": 1.79}
{"conformer": "5", "shape": "C1-O2-O3-C4 -122°; O2-O3-C4-C5 0°; C4-C5-C6-C7 -9°; C5-C6-C7-F8 63°", "relative_energy_kcal_per_mol": 2.38}